# Bonds broken and formed, calculated (gas phase, 298.15 K, bond dissociation enthalpies in kJ/mol, machine-learned potential, ±2 kJ/mol)

Cc1cc(C(C)C)ccc1N(C)C + ClCl -> Cc1cc(Cl)ccc1N(C)C + CC(C)Cl: ΔH -101 kJ/mol
  broken: C-C in Cc1cc(C(C)C)ccc1N(C)C 422, Cl-Cl in ClCl 242
  formed: C-Cl in Cc1cc(Cl)ccc1N(C)C 408, C-Cl in CC(C)Cl 357

CC(=O)CN=CCOC(C)=O + N -> CC(=O)OCN + C=NCC(C)=O: ΔH 37 kJ/mol
  broken: C-C in CC(=O)CN=CCOC(C)=O 376, N-H in N 449
  formed: C-N in CC(=O)OCN 378, C-H in C=NCC(C)=O 410